**Reaction enthalpies from bond strengths, calculated (isolated molecules, 298.15 K, bond dissociation enthalpies in kJ/mol, machine-learned potential, ±2 kJ/mol)**

CCC(=O)C1CC1 + chlorine, ClCl -> hydrogen chloride, Cl + CCC(=O)C1(Cl)CC1: ΔH -115.5 kJ/mol
  broken: H-C in CCC(=O)C1CC1 444.1, Cl-Cl in chlorine, ClCl 242.0
  formed: H-Cl in hydrogen chloride, Cl 431.1, C-Cl in CCC(=O)C1(Cl)CC1 370.5

CC(=O)C=C=CCF + chloromethane, CCl -> methane, C + O=C(C=C=CCF)CCl: ΔH -1.3 kJ/mol
  broken: H-C in CC(=O)C=C=CCF 403.4, C-Cl in chloromethane, CCl 349.7
  formed: H-C in methane, C 438.0, C-Cl in O=C(C=C=CCF)CCl 316.4

NC(S)C(=O)OCCl + bromine, BrBr -> NC(S)C(=O)OC(Cl)Br + hydrogen bromide, Br: ΔH -23.0 kJ/mol
  broken: C-H in NC(S)C(=O)OCCl 413.9, Br-Br in bromine, BrBr 192.5
  formed: C-Br in NC(S)C(=O)OC(Cl)Br 264.7, H-Br in hydrogen bromide, Br 364.7